## Acidities (computed, isolated molecules, 298.15 K, from a machine-learned potential, ±0.5 kcal/mol)

### NC(=O)c1ccnc(C(N)=O)n1

ion formed: atom, deprotonation enthalpy (kcal/mol)
[NH-]C(=O)c1ccnc(C(N)=O)n1: N, 349.0
[NH-]C(=O)c1nccc(C(N)=O)n1: N, 355.7

### NC(=O)c1ccnc(F)n1

[NH-]C(=O)c1ccnc(F)n1: N, 351.1

### NC(=O)c1ccnc(N)n1

[NH-]c1nccc(C(N)=O)n1: N, 353.0
[NH-]C(=O)c1ccnc(N)n1: N, 357.6

### NC(=O)c1ccnc(O)n1

NC(=O)c1ccnc([O-])n1: O, 334.9
[NH-]C(=O)c1ccnc(O)n1: N, 353.5

### NC(=O)c1ccnc(S)n1

NC(=O)c1ccnc([S-])n1: S, 331.9
[NH-]C(=O)c1ccnc(S)n1: N, 352.6

### NC(=O)c1nccc(Cl)n1

[NH-]C(=O)c1nccc(Cl)n1: N, 357.7

### NC(=O)c1nccc(N)n1

[NH-]c1ccnc(C(N)=O)n1: N, 345.8
[NH-]C(=O)c1nccc(N)n1: N, 365.4

### NCc1ccnc(-c2ccccc2)n1

[NH-]Cc1ccnc(-c2ccccc2)n1: N, 381.4

### NCc1ccnc(Br)n1

[NH-]Cc1ccnc(Br)n1: N, 377.8

### NCc1ccnc(C(=O)O)n1

NCc1ccnc(C(=O)[O-])n1: O, 339.6
[NH-]Cc1ccnc(C(=O)O)n1: N, 374.1